Geometry and vibrations (calculated, gas phase, Å, at the energy minimum)

COCC[C@H](O)[C@H](O)N(C)C, C7H17NO3

28
COCC[C@H](O)[C@H](O)N(C)C C7H17NO3
C -2.95 0.53 1.72
O -2.08 0.88 0.66
C -2.34 0.11 -0.51
C -1.33 0.50 -1.57
C 0.05 -0.13 -1.41
O -0.06 -1.51 -1.73
C 0.63 -0.00 -0.00
O 0.70 1.35 0.41
N 1.92 -0.65 0.05
C 2.97 0.10 -0.62
C 2.31 -0.93 1.43
H -2.82 -0.52 2.00
H -3.99 0.69 1.44
H -2.70 1.16 2.57
H -3.36 0.31 -0.85
H -2.26 -0.96 -0.27
H -1.71 0.18 -2.54
H -1.24 1.58 -1.60
H 0.72 0.37 -2.12
H 0.74 -1.91 -1.35
H -0.03 -0.56 0.67
H -0.20 1.59 0.68
H 3.88 -0.50 -0.60
H 3.17 1.06 -0.14
H 2.71 0.28 -1.66
H 2.48 -0.01 2.01
H 1.54 -1.52 1.92
H 3.23 -1.50 1.42

Harmonic vibrations (cm^-1): 60, 71, 82, 110, 132, 170, 221, 228, 238, 246, 263, 289, 295, 342, 422, 460, 489, 508, 550, 561, 598, 648, 827, 868, 924, 987, 995, 1057, 1070, 1083, 1097, 1119, 1127, 1151, 1162, 1188, 1194, 1209, 1227, 1254, 1273, 1303, 1310, 1328, 1364, 1386, 1403, 1418, 1430, 1442, 1469, 1472, 1481, 1484, 1493, 1499, 1507, 1513, 1514, 1528, 1533, 2996, 2998, 3003, 3011, 3017, 3037, 3039, 3059, 3063, 3084, 3096, 3108, 3122, 3137, 3141, 3734, 3754
Zero-point energy: 658.4 kJ/mol
Entropy at 298.15 K (vibrations below 60 cm^-1 counted as 60): 470.9 J/(mol K)
Rotational constants (GHz): 1.591, 0.711, 0.596

COCC[C@H](O)[C@@H](O)N(C)C, C7H17NO3

28
COCC[C@H](O)[C@@H](O)N(C)C C7H17NO3
C -1.96 -3.32 1.84
O -0.98 -2.35 1.56
C -1.39 -1.05 1.96
C -0.32 -0.05 1.57
C -0.15 0.09 0.07
O 0.31 -1.13 -0.51
C 0.89 1.18 -0.26
O 2.19 0.64 -0.13
N 0.62 1.83 -1.52
C 1.50 2.98 -1.71
C 0.70 0.94 -2.67
H -2.17 -3.35 2.92
H -1.57 -4.28 1.53
H -2.89 -3.11 1.31
H -2.34 -0.80 1.48
H -1.54 -1.04 3.05
H 0.63 -0.33 2.02
H -0.61 0.92 1.98
H -1.10 0.39 -0.39
H -0.05 -1.85 0.02
H 0.82 1.96 0.50
H 2.11 -0.29 -0.39
H 1.41 3.65 -0.86
H 1.19 3.51 -2.60
H 2.55 2.69 -1.82
H 0.02 0.11 -2.56
H 0.42 1.51 -3.56
H 1.71 0.54 -2.83

Harmonic vibrations (cm^-1): 39, 70, 72, 92, 149, 175, 225, 231, 236, 248, 276, 298, 318, 340, 370, 420, 496, 519, 534, 577, 620, 753, 833, 873, 899, 960, 976, 1047, 1073, 1075, 1096, 1118, 1126, 1144, 1164, 1188, 1193, 1219, 1225, 1253, 1259, 1292, 1312, 1328, 1365, 1397, 1417, 1424, 1438, 1445, 1469, 1472, 1482, 1488, 1489, 1501, 1503, 1513, 1515, 1530, 1530, 2983, 2985, 2992, 3008, 3021, 3027, 3048, 3062, 3069, 3079, 3088, 3100, 3119, 3147, 3150, 3714, 3744
Zero-point energy: 658.1 kJ/mol
Entropy at 298.15 K (vibrations below 60 cm^-1 counted as 60): 472.2 J/(mol K)
Rotational constants (GHz): 2.649, 0.483, 0.463